Computed vibrations of O=S(=O)(CCc1ccccc1)NCCO, C10H15NO3S (isolated molecules, harmonic)

Harmonic vibrations (cm^-1): 33, 49, 64, 71, 90, 147, 167, 189, 226, 251, 309, 343, 356, 358, 377, 411, 414, 447, 505, 522, 529, 542, 596, 628, 714, 721, 761, 776, 805, 867, 888, 917, 939, 949, 965, 993, 1009, 1018, 1030, 1050, 1070, 1101, 1116, 1153, 1163, 1173, 1182, 1201, 1223, 1237, 1238, 1305, 1321, 1341, 1361, 1367, 1378, 1390, 1405, 1448, 1465, 1469, 1483, 1484, 1494, 1518, 1533, 1631, 1652, 3012, 3050, 3062, 3068, 3085, 3112, 3116, 3138, 3168, 3180, 3188, 3197, 3208, 3582, 3789
Zero-point energy: 651.3 kJ/mol
Entropy at 298.15 K (vibrations below 60 cm^-1 counted as 60): 508.1 J/(mol K)
Rotational constants (GHz): 0.788, 0.467, 0.386